Effects of one substituent (computed, gas phase, 298.15 K, ±2 kJ/mol):

Bond dissociation enthalpy:

substituent,molecule,product,bond dissociation enthalpy (kJ/mol)
chloro,Cc1cccc(C(=O)OCCl)c1,Cc1[c]c(C(=O)OCCl)ccc1 + [H],474
vinyl,C=CCOC(=O)c1cccc(C)c1,C=CCOC(=O)c1[c]c(C)ccc1 + [H],474
tert-butyl,Cc1cccc(C(=O)OCC(C)(C)C)c1,Cc1[c]c(C(=O)OCC(C)(C)C)ccc1 + [H],474
methylthio,CSCOC(=O)c1cccc(C)c1,CSCOC(=O)c1[c]c(C)ccc1 + [H],477
bromo,Cc1cccc(C(=O)OCBr)c1,Cc1[c]c(C(=O)OCBr)ccc1 + [H],480

substituent,molecule,product,bond dissociation enthalpy (kJ/mol)
phenyl,O=NOCCCCc1ccccc1,[CH2]CCON=O + [CH2]c1ccccc1,325
methoxycarbonyl,COC(=O)CCCCON=O,[CH2]C(=O)OC + [CH2]CCON=O,361
ethyl,CCCCCCON=O,[CH2]CC + [CH2]CCON=O,373
H,CCCCON=O,[CH3] + [CH2]CCON=O,376
bromo,O=NOCCCCBr,[CH2]CCON=O + [CH2]Br,377

Proton affinity:

substituent,molecule,product,proton affinity (kJ/mol)
methylsulfonyl,CC(C)(C)CSCS(C)(=O)=O,CC(C)(C)C[SH+]CS(C)(=O)=O,832
methoxy,COCSCC(C)(C)C,COC[SH+]CC(C)(C)C,851
methoxycarbonyl,COC(=O)CSCC(C)(C)C,COC(=O)C[SH+]CC(C)(C)C,865
methyl,CCSCC(C)(C)C,CC[SH+]CC(C)(C)C,868
phenyl,CC(C)(C)CSCc1ccccc1,CC(C)(C)C[SH+]Cc1ccccc1,876